Conformers (computed, isolated molecules, atoms numbered as in the SMILES, hydrogens last, from a machine-learned potential, ±0.1 kcal/mol)

O=C[C@@H](/C=C/C(F)F)c1ccc(Cl)cc1

conformer: shape | relative energy (kcal/mol)
- 1: O1-C2-C3-C4 2°; C2-C3-C4-C5 138°; C4-C5-C6-F7 -120°; C2-C3-C9-C10 126° | 0.00
- 2: O1-C2-C3-C4 -11°; C2-C3-C4-C5 -126°; C4-C5-C6-F7 -124°; C2-C3-C9-C10 -51° | 0.52
- 3: O1-C2-C3-C4 -5°; C2-C3-C4-C5 132°; C4-C5-C6-F7 -10°; C2-C3-C9-C10 131° | 0.73
- 4: O1-C2-C3-C4 -6°; C2-C3-C4-C5 -121°; C4-C5-C6-F7 127°; C2-C3-C9-C10 128° | 1.26
- 5: O1-C2-C3-C4 94°; C2-C3-C4-C5 129°; C4-C5-C6-F7 6°; C2-C3-C9-C10 118° | 1.78

O=C[C@@H](/C=C\C(F)F)c1ccc(Cl)cc1

- 1: O1-C2-C3-C4 -3°; C2-C3-C4-C5 179°; C4-C5-C6-F7 52°; C2-C3-C9-C10 109° | 0.00
- 2: O1-C2-C3-C4 -4°; C2-C3-C4-C5 -177°; C4-C5-C6-F7 121°; C2-C3-C9-C10 92° | 0.47
- 3: O1-C2-C3-C4 -10°; C2-C3-C4-C5 -128°; C4-C5-C6-F7 61°; C2-C3-C9-C10 132° | 0.53
- 4: O1-C2-C3-C4 -4°; C2-C3-C4-C5 -136°; C4-C5-C6-F7 -136°; C2-C3-C9-C10 134° | 0.76

O[C@@H]1CCCCC[C@@H]1SC[C@H]1C[C@@H](OC(F)(F)F)C1

- 1: H20-O1-C2-C3 62°; C7-C8-S9-C10 100°; C8-S9-C10-C11 -68°; S9-C10-C11-C12 -165°; C12-C13-O14-C15 -173° | 0.00
- 2: H20-O1-C2-C3 -174°; C7-C8-S9-C10 163°; C8-S9-C10-C11 -76°; S9-C10-C11-C12 78°; C12-C13-O14-C15 -85° | 0.05
- 3: H20-O1-C2-C3 -49°; C7-C8-S9-C10 157°; C8-S9-C10-C11 -168°; S9-C10-C11-C12 70°; C12-C13-O14-C15 -84° | 1.27
- 4: H20-O1-C2-C3 -174°; C7-C8-S9-C10 52°; C8-S9-C10-C11 76°; S9-C10-C11-C12 -179°; C12-C13-O14-C15 -177° | 1.30
- 5: H20-O1-C2-C3 -58°; C7-C8-S9-C10 -74°; C8-S9-C10-C11 171°; S9-C10-C11-C12 -174°; C12-C13-O14-C15 -82° | 2.19